Calculated enthalpies of isomers (gas phase, 298.15 K, from a machine-learned potential, ±1.2 kJ/mol):

**C10H14O4S**

{"isomer": "COC(=O)COC(=O)[C@@H]1C[C@H]2C[C@@]2(S)C1", "enthalpy_above_the_lowest_of_these_kj_per_mol": 0.0}
{"isomer": "COC(=O)COC(=O)[C@@H]1C[C@@H]2C[C@]2(S)C1", "enthalpy_above_the_lowest_of_these_kj_per_mol": 1.3}

**C6H14N2**

{"isomer": "CC(C)C/C=N/CN", "enthalpy_above_the_lowest_of_these_kj_per_mol": 0.0}
{"isomer": "CCC/N=C/CCN", "enthalpy_above_the_lowest_of_these_kj_per_mol": 8.5}
{"isomer": "CCC/C=N/CCN", "enthalpy_above_the_lowest_of_these_kj_per_mol": 12.8}
{"isomer": "CC/C=N/CN(C)C", "enthalpy_above_the_lowest_of_these_kj_per_mol": 51.7}
{"isomer": "CC/N=C/CN(C)C", "enthalpy_above_the_lowest_of_these_kj_per_mol": 60.3}

**C11H15NOS**

{"isomer": "C=C[C@@H](S/C=C\\c1ccco1)N(C)C", "enthalpy_above_the_lowest_of_these_kj_per_mol": 0.0}
{"isomer": "C=C[C@@H](S/C=C/c1ccco1)N(C)C", "enthalpy_above_the_lowest_of_these_kj_per_mol": 3.0}

**C3H7NO3**

{"isomer": "C[C@@H](CO)[N+](=O)[O-]", "enthalpy_above_the_lowest_of_these_kj_per_mol": 0.0}
{"isomer": "C[C@@H](O)CON=O", "enthalpy_above_the_lowest_of_these_kj_per_mol": 4.8}
{"isomer": "O=[N+]([O-])CCCO", "enthalpy_above_the_lowest_of_these_kj_per_mol": 13.4}
{"isomer": "COCC[N+](=O)[O-]", "enthalpy_above_the_lowest_of_these_kj_per_mol": 59.1}